Computed isomers (gas phase, 298.15 K):

**C16H15N (±0.7 kcal/mol)**

| isomer | enthalpy above the lowest of these (kcal/mol) |
| --- | --- |
| C#CC[C@H](c1ccccc1)c1ccc(N)cc1 | 48.2 |
| Nc1ccc(C2=C[C@H](c3ccccc3)C2)cc1 | 36.4 |
| CCc1cccc2cc(-c3ccccc3)[nH]c12 | 0.2 |
| Cc1ccc(CCc2ccc(C#N)cc2)cc1 | 9.9 |
| C(=C\[C@H]1C[C@H]1c1ccccc1)/c1ccncc1 | 43.5 |
| C(=C\c1ccccc1)/C=N/Cc1ccccc1 | 32.9 |
| CCc1cc2cccc(-c3ccccc3)c2[nH]1 | 0.0 |
| C(/C=C/c1ccncc1)=C\Cc1ccccc1 | 34.2 |
| Cc1cc2cccc(Cc3ccccc3)c2[nH]1 | 0.1 |
| CCc1ccc2c(-c3ccccc3)c[nH]c2c1 | 2.4 |
| CC#CCc1cccc(-c2ccc(N)cc2)c1 | 40.7 |
| N#CCc1cccc(CCc2ccccc2)c1 | 12.6 |

**C18H29N3S2 (±0.3 kcal/mol)**

| isomer | enthalpy above the lowest of these (kcal/mol) |
| --- | --- |
| CC(C)[C@]12CCN[C@@H]1C[C@@H](CCCc1snc3c1NCC3)SC2 | 8.0 |
| CC(C)[C@]12CCN[C@H]1C[C@@H](CCCc1snc3c1NCC3)SC2 | 2.4 |
| CC(C)[C@]12CCN[C@H]1C[C@H](CCCc1snc3c1NCC3)SC2 | 0.0 |
| CC(C)[C@]12CCN[C@@H]1C[C@H](CCCc1snc3c1NCC3)SC2 | 7.3 |

**C6H9NO3 (±0.5 kcal/mol)**

| isomer | enthalpy above the lowest of these (kcal/mol) |
| --- | --- |
| CO/C=C/C=N/C(=O)OC | 30.8 |
| CO/N=C/C=C/CC(=O)O | 47.7 |
| CO/C=C/C=N\OC(C)=O | 56.2 |
| C=CC(=O)OCNC(C)=O | 0.0 |
| COC/C=C/C=C/[N+](=O)[O-] | 103.1 |
| NC/C=C/C(=O)OCC=O | 24.9 |

**C3H5NO3 (±0.17 kcal/mol)**

| isomer | enthalpy above the lowest of these (kcal/mol) |
| --- | --- |
| NC(=O)[C@H]1O[C@H]1O | 0.5 |
| NC(=O)[C@H]1O[C@@H]1O | 0.0 |

**C16H15N5O2S (±1 kcal/mol)**

| isomer | enthalpy above the lowest of these (kcal/mol) |
| --- | --- |
| CC(=O)Nc1ccc(N(C)c2ccccc2/C=N/c2conn2)s1 | 32.1 |
| CC(=O)c1snc(C(=O)c2c(C)ncc3nnncc23)c1C(C)C | 24.9 |
| C#Cc1nc(CS)cc(OC(=O)N[C@H]2CCCc3cncnc32)n1 | 0.0 |
| O=S(=O)(c1ccccc1)c1ccnc(CCCc2cncnn2)n1 | 16.0 |

**C7H13N2O2P (±0.2 kcal/mol)**

| isomer | enthalpy above the lowest of these (kcal/mol) |
| --- | --- |
| CC(=O)N[C@H]1NC(=O)[C@H]1P(C)C | 0.0 |
| CC(=O)N[C@H]1NC(=O)[C@@H]1P(C)C | 0.6 |

**C20H35N3O (±0.3 kcal/mol)**

| isomer | enthalpy above the lowest of these (kcal/mol) |
| --- | --- |
| CCN1C[C@H]2CCNC[C@H]2C[C@H]1CC(=O)[C@@H]1CC[C@H]2CCC[C@@H]2N1 | 0.0 |
| CCN1C[C@H]2CCNC[C@H]2C[C@H]1CC(=O)[C@H]1CC[C@@H]2CCC[C@H]2N1 | 5.2 |
| CCN1C[C@H]2CCNC[C@H]2C[C@@H]1CC(=O)[C@H]1CC[C@@H]2CCC[C@@H]2N1 | 6.6 |
| CCN1C[C@H]2CCNC[C@H]2C[C@@H]1CC(=O)[C@H]1CC[C@@H]2CCC[C@H]2N1 | 4.9 |

**C10H16OS2 (±0.6 kcal/mol)**

| isomer | enthalpy above the lowest of these (kcal/mol) |
| --- | --- |
| C1CO[C@]23CCS[C@H]2CC[C@@H]3SC1 | 10.8 |
| C=C[C@H](S/C=C/C1CCC1)[S@@](C)=O | 72.5 |
| CC(=O)[C@]12CCCS[C@H]1CSCC2 | 0.0 |
| C1CS[C@H]2[C@@H]3SCCC[C@H]3O[C@@H]2C1 | 8.3 |
| C1C[C@H]2COC[C@H]3SCSC[C@]23C1 | 12.2 |
| C1C[C@H]2CC[C@@H]3CSCO[C@]23CS1 | 8.1 |